Computed conformers (gas phase, atoms numbered as in the SMILES, hydrogens last, ±0.4 kJ/mol):

c1cc(C[C@H]2CNC[C@@H]3CCC[C@@H]32)[nH]n1

conformer	shape	ΔE (kJ/mol)
1	C2-C3-C4-C5 -123°; C3-C4-C5-C6 -82°; C4 on C5 axial; C10 on C9 equatorial; C12 on C13 axial; hydrogen bond N14-H···N7 2.02 Å	0.00
2	C2-C3-C4-C5 82°; C3-C4-C5-C6 -71°; C4 on C5 equatorial; C10 on C9 axial; C12 on C13 equatorial	9.96
3	C2-C3-C4-C5 113°; C3-C4-C5-C6 178°; C4 on C5 axial; C10 on C9 equatorial; C12 on C13 axial	13.39
4	C2-C3-C4-C5 -108°; C3-C4-C5-C6 60°; C4 on C5 axial; C10 on C9 equatorial; C12 on C13 axial	13.99
5	C2-C3-C4-C5 -91°; C3-C4-C5-C6 -59°; C4 on C5 axial; C10 on C9 equatorial; C12 on C13 axial	18.70

c1cc(CC[C@]23CCC[C@H]2CCCCN3)c2sncc2c1

conformer	shape	ΔE (kJ/mol)
1	C2-C3-C4-C5 115°; C3-C4-C5-C6 -61°; C4-C5-C6-C7 -52°	0.00
2	C2-C3-C4-C5 103°; C3-C4-C5-C6 173°; C4-C5-C6-C7 49°	7.31
3	C2-C3-C4-C5 67°; C3-C4-C5-C6 70°; C4-C5-C6-C7 -76°	9.01
4	C2-C3-C4-C5 -122°; C3-C4-C5-C6 75°; C4-C5-C6-C7 174°	9.45
5	C2-C3-C4-C5 4°; C3-C4-C5-C6 178°; C4-C5-C6-C7 49°	10.98

c1cc(CC[C@H]2CCC[C@H]2Sc2csnn2)c2ncncc2c1

conformer	shape	ΔE (kJ/mol)
1	C2-C3-C4-C5 -108°; C3-C4-C5-C6 176°; C4-C5-C6-C7 164°; C9-C10-S11-C12 -158°; C10-S11-C12-C13 -149°	0.00
2	C2-C3-C4-C5 -104°; C3-C4-C5-C6 179°; C4-C5-C6-C7 62°; C9-C10-S11-C12 -171°; C10-S11-C12-C13 -141°	1.79
3	C2-C3-C4-C5 74°; C3-C4-C5-C6 66°; C4-C5-C6-C7 69°; C9-C10-S11-C12 -166°; C10-S11-C12-C13 -149°	4.47
4	C2-C3-C4-C5 -98°; C3-C4-C5-C6 179°; C4-C5-C6-C7 62°; C9-C10-S11-C12 -168°; C10-S11-C12-C13 -178°	5.00
5	C2-C3-C4-C5 101°; C3-C4-C5-C6 175°; C4-C5-C6-C7 63°; C9-C10-S11-C12 -62°; C10-S11-C12-C13 141°	6.02

c1cc(CC[C@H]2CCC[C@@H]2Sc2csnn2)c2ncncc2c1

conformer	shape	ΔE (kJ/mol)
1	C2-C3-C4-C5 104°; C3-C4-C5-C6 173°; C4-C5-C6-C7 65°; C9-C10-S11-C12 169°; C10-S11-C12-C13 133°	0.00
2	C2-C3-C4-C5 -62°; C3-C4-C5-C6 -77°; C4-C5-C6-C7 -62°; C9-C10-S11-C12 88°; C10-S11-C12-C13 -14°	0.08
3	C2-C3-C4-C5 -103°; C3-C4-C5-C6 179°; C4-C5-C6-C7 174°; C9-C10-S11-C12 67°; C10-S11-C12-C13 -154°	3.27
4	C2-C3-C4-C5 -100°; C3-C4-C5-C6 -175°; C4-C5-C6-C7 69°; C9-C10-S11-C12 68°; C10-S11-C12-C13 -158°	4.48
5	C2-C3-C4-C5 -100°; C3-C4-C5-C6 -178°; C4-C5-C6-C7 65°; C9-C10-S11-C12 69°; C10-S11-C12-C13 -164°	4.79

c1cc(CC[C@H]2CCCNc3nnncc32)ccn1

conformer	shape	ΔE (kJ/mol)
1	C2-C3-C4-C5 -55°; C3-C4-C5-C6 -58°; C4-C5-C6-C7 171°	0.00
2	C2-C3-C4-C5 -82°; C3-C4-C5-C6 -178°; C4-C5-C6-C7 167°	2.98
3	C2-C3-C4-C5 -114°; C3-C4-C5-C6 59°; C4-C5-C6-C7 57°	3.46
4	C2-C3-C4-C5 -132°; C3-C4-C5-C6 66°; C4-C5-C6-C7 155°	6.28
5	C2-C3-C4-C5 -72°; C3-C4-C5-C6 -53°; C4-C5-C6-C7 170°	7.57

c1cc(CC[C@H]2CCc3cc4ccncc4cc32)ccn1

conformer	shape	ΔE (kJ/mol)
1	C2-C3-C4-C5 -110°; C3-C4-C5-C6 62°; C4-C5-C6-C7 62°	0.00
2	C2-C3-C4-C5 -95°; C3-C4-C5-C6 178°; C4-C5-C6-C7 62°	1.64
3	C2-C3-C4-C5 -49°; C3-C4-C5-C6 -59°; C4-C5-C6-C7 -178°	1.77
4	C2-C3-C4-C5 87°; C3-C4-C5-C6 -176°; C4-C5-C6-C7 -179°	2.22
5	C2-C3-C4-C5 73°; C3-C4-C5-C6 61°; C4-C5-C6-C7 70°	2.64